## Conformers, computed (gas phase, atoms numbered as in the SMILES, hydrogens last, ±0.004 eV)

### NS(=O)(=O)c1occ2c1CC2

conformer: shape | ΔE (eV)
1: H12-N1-S2-O3 -178°; N1-S2-C5-O6 -62° | 0.000
2: H12-N1-S2-O3 139°; N1-S2-C5-O6 -65° | 0.015
3: H12-N1-S2-O3 -180°; N1-S2-C5-O6 0° | 0.103

18
NS(=O)(=O)c1occ2c1CC2 conformer 1, 0.000 eV
N -0.724 -1.740 -2.659
S -1.477 -1.363 -1.264
O -1.934 -2.596 -0.725
O -2.345 -0.270 -1.540
C -0.265 -0.705 -0.202
O 0.775 -1.525 0.162
C 1.597 -0.820 1.007
C 1.080 0.419 1.169
C -0.104 0.496 0.397
C -0.390 1.925 0.812
C 0.931 1.846 1.678
H -0.317 -0.945 -3.128
H -0.101 -2.531 -2.574
H 2.453 -1.364 1.362
H -0.363 2.649 0.003
H -1.304 2.055 1.385
H 0.772 1.936 2.749
H 1.715 2.532 1.367

18
NS(=O)(=O)c1occ2c1CC2 conformer 2, 0.015 eV
N -2.611 0.729 -1.606
S -2.127 -0.544 -0.700
O -2.373 -1.712 -1.476
O -2.626 -0.385 0.626
C -0.414 -0.314 -0.546
O 0.357 -0.388 -1.676
C 1.666 -0.204 -1.310
C 1.713 -0.021 0.030
C 0.388 -0.091 0.519
C 0.809 0.134 1.957
C 2.293 0.216 1.418
H -3.091 1.429 -1.061
H -3.115 0.430 -2.427
H 2.370 -0.241 -2.120
H 0.434 1.050 2.405
H 0.611 -0.702 2.623
H 2.769 1.183 1.559
H 2.949 -0.569 1.784

18
NS(=O)(=O)c1occ2c1CC2 conformer 3, 0.103 eV
N 3.261 -0.694 0.449
S 2.124 -0.746 -0.708
O 1.911 -2.116 -1.028
O 2.494 0.198 -1.706
C 0.657 -0.153 0.053
O 0.732 0.224 1.374
C -0.514 0.658 1.766
C -1.350 0.552 0.709
C -0.608 0.037 -0.381
C -1.800 0.061 -1.319
C -2.633 0.637 -0.105
H 3.485 0.242 0.753
H 3.091 -1.336 1.209
H -0.577 0.980 2.789
H -1.701 0.739 -2.162
H -2.122 -0.915 -1.670
H -3.437 -0.009 0.237
H -3.013 1.643 -0.259

### NC(=O)[C@@H]1CCC(=O)[C@@H](N)C1

1: H12-N1-C2-O3 0°; N1-C2-C4-C5 -177°; C7-C9-N10-H20 48° | 0.000
2: H12-N1-C2-O3 176°; N1-C2-C4-C5 -95°; C7-C9-N10-H20 44° | 0.013
3: H12-N1-C2-O3 5°; N1-C2-C4-C5 -73°; C7-C9-N10-H20 -18°; hydrogen bond N10-H···O8 2.17 Å | 0.021
4: H12-N1-C2-O3 -2°; N1-C2-C4-C5 -114°; C7-C9-N10-H20 -66° | 0.069

### NC(=O)[C@@H]1CCC(=O)[C@H](N)C1

1: H12-N1-C2-O3 5°; N1-C2-C4-C5 -127°; C7-C9-N10-H20 -65° | 0.000
2: H12-N1-C2-O3 6°; N1-C2-C4-C5 -139°; C7-C9-N10-H20 132°; hydrogen bond N10-H···O8 2.15 Å | 0.033
3: H12-N1-C2-O3 -3°; N1-C2-C4-C5 115°; C7-C9-N10-H20 1°; hydrogen bond N10-H···O8 2.15 Å | 0.040
4: H12-N1-C2-O3 10°; N1-C2-C4-C5 -154°; C7-C9-N10-H20 -55°; hydrogen bond N10-H···O3 2.19 Å | 0.080

### O=C1C[C@@H](c2ccccc2)CN1c1ccccc1

1: C3-C4-C5-C6 57°; C11-N12-C13-C14 12° | 0.000
2: C3-C4-C5-C6 73°; C11-N12-C13-C14 -10° | 0.014
3: C3-C4-C5-C6 -7°; C11-N12-C13-C14 11° | 0.034